**Bonds broken and formed, calculated (gas phase, 298.15 K, bond dissociation enthalpies in kJ/mol, from a machine-learned potential, ±2 kJ/mol)**

C=CC(Br)C=O + [H][H] → C=O + C=CCBr; broken C-C in C=CC(Br)C=O 279, H-H in [H][H] 435; formed C-H in C=O 368, C-H in C=CCBr 358; ΔH 714 - 726 = -12 kJ/mol

C=CC(C#N)C=O + F → C=CF + N#CCC=O; broken C-C in C=CC(C#N)C=O 366, F-H in F 570; formed C-F in C=CF 519, C-H in N#CCC=O 370; ΔH 936 - 889 = 47 kJ/mol

C=CC(C=C)C=O + S → C=CC(C=O)C=CS + [H][H]; broken C-H in C=CC(C=C)C=O 465, S-H in S 380; formed C-S in C=CC(C=O)C=CS 367, H-H in [H][H] 435; ΔH 845 - 802 = 43 kJ/mol

C=CC(C=O)C(=C)C + C → C=CC + C=C(C)CC=O; broken C-C in C=CC(C=O)C(=C)C 337, C-H in C 438; formed C-C in C=CC 423, C-H in C=C(C)CC=O 342; ΔH 775 - 765 = 10 kJ/mol

C=CC(C=O)C(=O)O + OO → O + C=CC(C(=O)O)C(=O)O; broken H-C in C=CC(C=O)C(=O)O 378, O-O in OO 210; formed H-O in O 496, C-O in C=CC(C(=O)O)C(=O)O 454; ΔH 588 - 950 = -362 kJ/mol

C=CC(C=O)C(F)(F)F + CCl → CC=O + C=CC(Cl)C(F)(F)F; broken C-C in C=CC(C=O)C(F)(F)F 277, C-Cl in CCl 350; formed C-C in CC=O 353, C-Cl in C=CC(Cl)C(F)(F)F 282; ΔH 627 - 635 = -8 kJ/mol